**Effects of one substituent, computed (isolated molecules, 298.15 K, from a machine-learned potential, ±0.5 kcal/mol)**

Bond dissociation enthalpy

{"substituent": "hydroxy", "molecule": "O=C(O)CCC(=O)CCO", "product": "O=C(O)C[CH]C(=O)CCO + [H]", "bond_dissociation_enthalpy_kcal_per_mol": 92.6}
{"substituent": "carboxy", "molecule": "O=C(CCO)CCC(=O)C(=O)O", "product": "O=C([CH]CC(=O)C(=O)O)CCO + [H]", "bond_dissociation_enthalpy_kcal_per_mol": 92.7}
{"substituent": "methoxycarbonyl", "molecule": "COC(=O)C(=O)CCC(=O)CCO", "product": "COC(=O)C(=O)C[CH]C(=O)CCO + [H]", "bond_dissociation_enthalpy_kcal_per_mol": 93.8}
{"substituent": "H", "molecule": "O=CCCC(=O)CCO", "product": "O=CC[CH]C(=O)CCO + [H]", "bond_dissociation_enthalpy_kcal_per_mol": 93.9}
{"substituent": "propargyl", "molecule": "C#CCC(=O)CCC(=O)CCO", "product": "C#CCC(=O)C[CH]C(=O)CCO + [H]", "bond_dissociation_enthalpy_kcal_per_mol": 94.1}
{"substituent": "methyl", "molecule": "CC(=O)CCC(=O)CCO", "product": "CC(=O)C[CH]C(=O)CCO + [H]", "bond_dissociation_enthalpy_kcal_per_mol": 94.4}

Deprotonation enthalpy

{"substituent": "nitro", "molecule": "O=[N+]([O-])C1CCN(CO)CC1", "product": "O=[N+]([O-])[C-]1CCN(CO)CC1", "deprotonation_enthalpy_kcal_per_mol": 353.3}
{"substituent": "formyl", "molecule": "O=CC1CCN(CO)CC1", "product": "O=C[C-]1CCN(CO)CC1", "deprotonation_enthalpy_kcal_per_mol": 359.6}
{"substituent": "acetyl", "molecule": "CC(=O)C1CCN(CO)CC1", "product": "CC(=O)[C-]1CCN(CO)CC1", "deprotonation_enthalpy_kcal_per_mol": 364.0}
{"substituent": "carboxy", "molecule": "O=C(O)C1CCN(CO)CC1", "product": "O=C(O)[C-]1CCN(CO)CC1", "deprotonation_enthalpy_kcal_per_mol": 364.5}
{"substituent": "methylsulfonyl", "molecule": "CS(=O)(=O)C1CCN(CO)CC1", "product": "CS(=O)(=O)[C-]1CCN(CO)CC1", "deprotonation_enthalpy_kcal_per_mol": 365.2}
{"substituent": "methoxycarbonyl", "molecule": "COC(=O)C1CCN(CO)CC1", "product": "COC(=O)[C-]1CCN(CO)CC1", "deprotonation_enthalpy_kcal_per_mol": 367.5}
{"substituent": "cyano", "molecule": "N#CC1CCN(CO)CC1", "product": "N#C[C-]1CCN(CO)CC1", "deprotonation_enthalpy_kcal_per_mol": 370.7}
{"substituent": "carbamoyl", "molecule": "NC(=O)C1CCN(CO)CC1", "product": "NC(=O)[C-]1CCN(CO)CC1", "deprotonation_enthalpy_kcal_per_mol": 370.9}

Proton affinity

{"substituent": "nitro", "molecule": "O=[N+]([O-])N1CCOC(Cc2ccccc2)C1", "product": "O=[N+]([O-])N1CC[OH+]C(Cc2ccccc2)C1", "proton_affinity_kcal_per_mol": 194.6}
{"substituent": "chloro", "molecule": "ClN1CCOC(Cc2ccccc2)C1", "product": "ClN1CC[OH+]C(Cc2ccccc2)C1", "proton_affinity_kcal_per_mol": 198.8}
{"substituent": "acetyl", "molecule": "CC(=O)N1CCOC(Cc2ccccc2)C1", "product": "CC(=O)N1CC[OH+]C(Cc2ccccc2)C1", "proton_affinity_kcal_per_mol": 199.8}
{"substituent": "fluoro", "molecule": "FN1CCOC(Cc2ccccc2)C1", "product": "FN1CC[OH+]C(Cc2ccccc2)C1", "proton_affinity_kcal_per_mol": 200.5}
{"substituent": "methoxycarbonyl", "molecule": "COC(=O)N1CCOC(Cc2ccccc2)C1", "product": "COC(=O)N1CC[OH+]C(Cc2ccccc2)C1", "proton_affinity_kcal_per_mol": 201.5}
{"substituent": "mercapto", "molecule": "SN1CCOC(Cc2ccccc2)C1", "product": "SN1CC[OH+]C(Cc2ccccc2)C1", "proton_affinity_kcal_per_mol": 202.0}
{"substituent": "methylthio", "molecule": "CSN1CCOC(Cc2ccccc2)C1", "product": "CSN1CC[OH+]C(Cc2ccccc2)C1", "proton_affinity_kcal_per_mol": 204.2}
{"substituent": "hydroxy", "molecule": "ON1CCOC(Cc2ccccc2)C1", "product": "ON1CC[OH+]C(Cc2ccccc2)C1", "proton_affinity_kcal_per_mol": 204.4}
{"substituent": "methoxy", "molecule": "CON1CCOC(Cc2ccccc2)C1", "product": "CON1CC[OH+]C(Cc2ccccc2)C1", "proton_affinity_kcal_per_mol": 204.9}
{"substituent": "cyclopropyl", "molecule": "c1ccc(CC2CN(C3CC3)CCO2)cc1", "product": "c1ccc(CC2CN(C3CC3)CC[OH+]2)cc1", "proton_affinity_kcal_per_mol": 206.6}
{"substituent": "H", "molecule": "c1ccc(CC2CNCCO2)cc1", "product": "c1ccc(CC2CNCC[OH+]2)cc1", "proton_affinity_kcal_per_mol": 206.7}
{"substituent": "isopropyl", "molecule": "CC(C)N1CCOC(Cc2ccccc2)C1", "product": "CC(C)N1CC[OH+]C(Cc2ccccc2)C1", "proton_affinity_kcal_per_mol": 207.9}